Calculated effects of one substituent (isolated molecules, 298.15 K, ±0.03 eV)

Addition of hydrogen cyanide to the carbonyl group with C#N:

substituent	molecule	product	reaction enthalpy (eV)
aminomethyl	C#CCC(=O)CCN	C#CCC(O)(C#N)CCN	-0.613
dimethylamino	C#CCC(=O)CN(C)C	C#CCC(O)(C#N)CN(C)C	-0.609
carboxy	C#CCC(=O)CC(=O)O	C#CCC(O)(C#N)CC(=O)O	-0.588
oxiranyl	C#CCC(=O)CC1CO1	C#CCC(O)(C#N)CC1CO1	-0.573
vinyl	C#CCC(=O)CC=C	C#CCC(O)(C#N)CC=C	-0.571
nitro	C#CCC(=O)C[N+](=O)[O-]	C#CCC(O)(C#N)C[N+](=O)[O-]	-0.568
methylsulfonyl	C#CCC(=O)CS(C)(=O)=O	C#CCC(O)(C#N)CS(C)(=O)=O	-0.560
cyclopropyl	C#CCC(=O)CC1CC1	C#CCC(O)(C#N)CC1CC1	-0.552
methylthio	C#CCC(=O)CSC	C#CCC(O)(C#N)CSC	-0.542
benzyl	C#CCC(=O)CCc1ccccc1	C#CCC(O)(C#N)CCc1ccccc1	-0.522
H	C#CCC(C)=O ((2-oxopropyl)acetylene)	C#CCC(C)(O)C#N	-0.519
trifluoromethyl	C#CCC(=O)CC(F)(F)F	C#CCC(O)(C#N)CC(F)(F)F	-0.477
carboxymethyl	C#CCC(=O)CCC(=O)O	C#CCC(O)(C#N)CCC(=O)O	-0.468

substituent	molecule	product	reaction enthalpy (eV)
aminomethyl	CC(=O)CC(O)CN	CC(O)(C#N)CC(O)CN	-0.555
methoxymethyl	COCC(O)CC(C)=O	COCC(O)CC(C)(O)C#N	-0.554
acetoxy	CC(=O)CC(O)OC(C)=O	CC(=O)OC(O)CC(C)(O)C#N	-0.554
4-aminophenyl	CC(=O)CC(O)c1ccc(N)cc1	CC(O)(C#N)CC(O)c1ccc(N)cc1	-0.549
4-methoxyphenyl	COc1ccc(C(O)CC(C)=O)cc1	COc1ccc(C(O)CC(C)(O)C#N)cc1	-0.538
propynyl	CC#CC(O)CC(C)=O	CC#CC(O)CC(C)(O)C#N	-0.536
mercapto	CC(=O)CC(O)S	CC(O)(C#N)CC(O)S	-0.531
fluoromethyl	CC(=O)CC(O)CF	CC(O)(C#N)CC(O)CF	-0.529
dimethylamino	CC(=O)CC(O)N(C)C	CN(C)C(O)CC(C)(O)C#N	-0.521
4-fluorophenyl	CC(=O)CC(O)c1ccc(F)cc1	CC(O)(C#N)CC(O)c1ccc(F)cc1	-0.509
tert-butyl	CC(=O)CC(O)C(C)(C)C	CC(O)(C#N)CC(O)C(C)(C)C	-0.500
acetamido	CC(=O)CC(O)NC(C)=O	CC(=O)NC(O)CC(C)(O)C#N	-0.495
methoxy	COC(O)CC(C)=O	COC(O)CC(C)(O)C#N	-0.495
2-furyl	CC(=O)CC(O)c1ccco1	CC(O)(C#N)CC(O)c1ccco1	-0.491
cyclopropyl	CC(=O)CC(O)C1CC1	CC(O)(C#N)CC(O)C1CC1	-0.487
carboxy	CC(=O)CC(O)C(=O)O	CC(O)(C#N)CC(O)C(=O)O	-0.486
trimethylsilyl	CC(=O)CC(O)[Si](C)(C)C	CC(O)(C#N)CC(O)[Si](C)(C)C	-0.484
trifluoromethyl	CC(=O)CC(O)C(F)(F)F	CC(O)(C#N)CC(O)C(F)(F)F	-0.476
ethyl	CCC(O)CC(C)=O	CCC(O)CC(C)(O)C#N	-0.475
4-cyanophenyl	CC(=O)CC(O)c1ccc(C#N)cc1	CC(O)(C#N)CC(O)c1ccc(C#N)cc1	-0.471
amino	CC(=O)CC(N)O	CC(O)(C#N)CC(N)O	-0.465
silyl	CC(=O)CC(O)[SiH3]	CC(O)(C#N)CC(O)[SiH3]	-0.465
fluoro	CC(=O)CC(O)F	CC(O)(C#N)CC(O)F	-0.456
carbamoyl	CC(=O)CC(O)C(N)=O	CC(O)(C#N)CC(O)C(N)=O	-0.440
cyano	CC(=O)CC(O)C#N	CC(O)(C#N)CC(O)C#N	-0.434
cyanomethyl	CC(=O)CC(O)CC#N	CC(O)(C#N)CC(O)CC#N	-0.428
benzyl	CC(=O)CC(O)Cc1ccccc1	CC(O)(C#N)CC(O)Cc1ccccc1	-0.422
bromo	CC(=O)CC(O)Br	CC(O)(C#N)CC(O)Br	-0.421
vinyl	C=CC(O)CC(C)=O	C=CC(O)CC(C)(O)C#N	-0.408
isopropenyl	C=C(C)C(O)CC(C)=O	C=C(C)C(O)CC(C)(O)C#N	-0.401
2-thienyl	CC(=O)CC(O)c1cccs1	CC(O)(C#N)CC(O)c1cccs1	-0.399
nitro	CC(=O)CC(O)[N+](=O)[O-]	CC(O)(C#N)CC(O)[N+](=O)[O-]	-0.398
4-(trifluoromethyl)phenyl	CC(=O)CC(O)c1ccc(C(F)(F)F)cc1	CC(O)(C#N)CC(O)c1ccc(C(F)(F)F)cc1	-0.397
difluoromethyl	CC(=O)CC(O)C(F)F	CC(O)(C#N)CC(O)C(F)F	-0.396
methyl	CC(=O)CC(C)O	CC(O)CC(C)(O)C#N	-0.388
isopropyl	CC(=O)CC(O)C(C)C	CC(C)C(O)CC(C)(O)C#N	-0.387
trifluoromethoxy	CC(=O)CC(O)OC(F)(F)F	CC(O)(C#N)CC(O)OC(F)(F)F	-0.376
hydroxymethyl	CC(=O)CC(O)CO	CC(O)(C#N)CC(O)CO	-0.365
dihydroxyboryl	CC(=O)CC(O)B(O)O	CC(O)(C#N)CC(O)B(O)O	-0.348
2-hydroxyethyl	CC(=O)CC(O)CCO	CC(O)(C#N)CC(O)CCO	-0.323

Bond dissociation enthalpy:

substituent	molecule	product	bond dissociation enthalpy (eV)
ethyl	C=Cc1ccncc1CC	C=Cc1[c]cncc1CC + [H]	4.867
methoxy	C=Cc1ccncc1OC	C=Cc1[c]cncc1OC + [H]	4.871
dimethylamino	C=Cc1ccncc1N(C)C	C=Cc1[c]cncc1N(C)C + [H]	4.873
tert-butyl	C=Cc1ccncc1C(C)(C)C	C=Cc1[c]cncc1C(C)(C)C + [H]	4.873
cyclopropyl	C=Cc1ccncc1C1CC1	C=Cc1[c]cncc1C1CC1 + [H]	4.875
bromo	C=Cc1ccncc1Br	C=Cc1[c]cncc1Br + [H]	4.876
methyl	C=Cc1ccncc1C	C=Cc1[c]cncc1C + [H]	4.876
methylthio	C=Cc1ccncc1SC	C=Cc1[c]cncc1SC + [H]	4.877
hydroxy	C=Cc1ccncc1O	C=Cc1[c]cncc1O + [H]	4.879
isopropyl	C=Cc1ccncc1C(C)C	C=Cc1[c]cncc1C(C)C + [H]	4.881
fluoro	C=Cc1ccncc1F	C=Cc1[c]cncc1F + [H]	4.883
benzyl	C=Cc1ccncc1Cc1ccccc1	C=Cc1[c]cncc1Cc1ccccc1 + [H]	4.884
carbamoyl	C=Cc1ccncc1C(N)=O	C=Cc1[c]cncc1C(N)=O + [H]	4.886
acetoxy	C=Cc1ccncc1OC(C)=O	C=Cc1[c]cncc1OC(C)=O + [H]	4.887
H	C=Cc1ccncc1	C=Cc1[c]cncc1 + [H]	4.888
ethynyl	C#Cc1cnccc1C=C	C#Cc1cnc[c]c1C=C + [H]	4.888
phenyl	C=Cc1ccncc1-c1ccccc1	C=Cc1[c]cncc1-c1ccccc1 + [H]	4.889
hydroxymethyl	C=Cc1ccncc1CO	C=Cc1[c]cncc1CO + [H]	4.889
aminomethyl	C=Cc1ccncc1CN	C=Cc1[c]cncc1CN + [H]	4.889
vinyl	C=Cc1ccncc1C=C	C=Cc1[c]cncc1C=C + [H]	4.891
mercapto	C=Cc1ccncc1S	C=Cc1[c]cncc1S + [H]	4.892
amino	C=Cc1ccncc1N	C=Cc1[c]cncc1N + [H]	4.893
formyl	C=Cc1ccncc1C=O	C=Cc1[c]cncc1C=O + [H]	4.896
acetyl	C=Cc1ccncc1C(C)=O	C=Cc1[c]cncc1C(C)=O + [H]	4.898
methoxycarbonyl	C=Cc1ccncc1C(=O)OC	C=Cc1[c]cncc1C(=O)OC + [H]	4.898
acetamido	C=Cc1ccncc1NC(C)=O	C=Cc1[c]cncc1NC(C)=O + [H]	4.898
carboxy	C=Cc1ccncc1C(=O)O	C=Cc1[c]cncc1C(=O)O + [H]	4.904
trifluoromethyl	C=Cc1ccncc1C(F)(F)F	C=Cc1[c]cncc1C(F)(F)F + [H]	4.905
cyano	C=Cc1ccncc1C#N	C=Cc1[c]cncc1C#N + [H]	4.910
nitro	C=Cc1ccncc1[N+](=O)[O-]	C=Cc1[c]cncc1[N+](=O)[O-] + [H]	4.915
methylsulfonyl	C=Cc1ccncc1S(C)(=O)=O	C=Cc1[c]cncc1S(C)(=O)=O + [H]	4.916